Calculated oxime formation with NO by substituent (gas phase, 298.15 K, from a machine-learned potential, ±0.6 kcal/mol)

substituent: molecule; product; reaction enthalpy (kcal/mol)
- hydroxy: CC(=O)NCC(=O)CO; CC(=O)NCC(CO)=NO + O; -10.6
- benzyl: CC(=O)NCC(=O)CCc1ccccc1; CC(=O)NCC(CCc1ccccc1)=NO + O; -8.7
- phenyl: CC(=O)NCC(=O)Cc1ccccc1; CC(=O)NCC(Cc1ccccc1)=NO + O; -11.3
- chloro: CC(=O)NCC(=O)CCl; CC(=O)NCC(CCl)=NO + O; -12.1
- acetoxy: CC(=O)NCC(=O)COC(C)=O; CC(=O)NCC(COC(C)=O)=NO + O; -11.7
- methyl: CCC(=O)CNC(C)=O; CCC(CNC(C)=O)=NO + O; -9.1
- hydroxymethyl: CC(=O)NCC(=O)CCO; CC(=O)NCC(CCO)=NO + O; -11.6
- vinyl: C=CCC(=O)CNC(C)=O; C=CCC(CNC(C)=O)=NO + O; -10.2